# Calculated effects of one substituent (gas phase, 298.15 K, machine-learned potential, ±2 kJ/mol)

## Bond dissociation enthalpy

substituent	molecule	product	bond dissociation enthalpy (kJ/mol)
chloro	ClCc1cccc(-c2ccccc2)c1	[CH2]Cl + [c]1cccc(-c2ccccc2)c1	421.7
oxiranyl	c1ccc(-c2cccc(CC3CO3)c2)cc1	[c]1cccc(-c2ccccc2)c1 + [CH2]C1CO1	422.5
methyl	CCc1cccc(-c2ccccc2)c1	[CH2]C + [c]1cccc(-c2ccccc2)c1	427.6
H	Cc1cccc(-c2ccccc2)c1	[CH3] + [c]1cccc(-c2ccccc2)c1	431.5
carboxymethyl	O=C(O)CCc1cccc(-c2ccccc2)c1	[CH2]CC(=O)O + [c]1cccc(-c2ccccc2)c1	432.7
fluoromethyl	FCCc1cccc(-c2ccccc2)c1	[CH2]CF + [c]1cccc(-c2ccccc2)c1	434.0
hydroxymethyl	OCCc1cccc(-c2ccccc2)c1	[CH2]CO + [c]1cccc(-c2ccccc2)c1	435.9
cyanomethyl	N#CCCc1cccc(-c2ccccc2)c1	[CH2]CC#N + [c]1cccc(-c2ccccc2)c1	437.7

## Proton affinity

substituent	molecule	product	proton affinity (kJ/mol)
nitro	O=CCSC[N+](=O)[O-]	O=CC[SH+]C[N+](=O)[O-]	759.7
cyano	N#CCSCC=O	N#CC[SH+]CC=O	773.0
fluoro	O=CCSCF	O=CC[SH+]CF	781.2
bromo	O=CCSCBr	O=CC[SH+]CBr	794.5
methylsulfonyl	CS(=O)(=O)CSCC=O	CS(=O)(=O)C[SH+]CC=O	802.2
chloromethyl	O=CCSCCCl	O=CC[SH+]CCCl	804.9
mercapto	O=CCSCS	O=CC[SH+]CS	809.9
carboxy	O=CCSCC(=O)O	O=CC[SH+]CC(=O)O	810.7
4-cyanophenyl	N#Cc1ccc(CSCC=O)cc1	N#Cc1ccc(C[SH+]CC=O)cc1	811.8
ethynyl	C#CCSCC=O	C#CC[SH+]CC=O	818.3
methoxy	COCSCC=O	COC[SH+]CC=O	818.5
acetoxy	CC(=O)OCSCC=O	CC(=O)OC[SH+]CC=O	825.6
vinyl	C=CCSCC=O	C=CC[SH+]CC=O	831.2
methyl	CCSCC=O	CC[SH+]CC=O	833.6
ethyl	CCCSCC=O	CCC[SH+]CC=O	838.1
hydroxymethyl	O=CCSCCO	O=CC[SH+]CCO	841.8
phenyl	O=CCSCc1ccccc1	O=CC[SH+]Cc1ccccc1	843.7
tert-butyl	CC(C)(C)CSCC=O	CC(C)(C)C[SH+]CC=O	847.1
benzyl	O=CCSCCc1ccccc1	O=CC[SH+]CCc1ccccc1	854.9
4-aminophenyl	Nc1ccc(CSCC=O)cc1	Nc1ccc(C[SH+]CC=O)cc1	861.0

substituent	molecule	product	proton affinity (kJ/mol)
nitro	O=[N+]([O-])CC(O)C[N+](=O)[O-]	O=[N+]([O-])CC([OH2+])C[N+](=O)[O-]	782.5
mercapto	O=[N+]([O-])CC(O)CS	O=[N+]([O-])CC([OH2+])CS	797.5
ethynyl	C#CCC(O)C[N+](=O)[O-]	C#CCC([OH2+])C[N+](=O)[O-]	797.9
azido	[N-]=[N+]=NCC(O)C[N+](=O)[O-]	[N-]=[N+]=NCC([OH2+])C[N+](=O)[O-]	798.5
isopropyl	CC(C)CC(O)C[N+](=O)[O-]	CC(C)CC([OH2+])C[N+](=O)[O-]	809.1
hydroxy	O=[N+]([O-])CC(O)CO	O=[N+]([O-])CC([OH2+])CO	812.4
vinyl	C=CCC(O)C[N+](=O)[O-]	C=CCC([OH2+])C[N+](=O)[O-]	814.2
methylthio	CSCC(O)C[N+](=O)[O-]	CSCC([OH2+])C[N+](=O)[O-]	817.0
tert-butyl	CC(C)(C)CC(O)C[N+](=O)[O-]	CC(C)(C)CC([OH2+])C[N+](=O)[O-]	818.3
formyl	O=CCC(O)C[N+](=O)[O-]	O=CCC([OH2+])C[N+](=O)[O-]	819.5
methoxy	COCC(O)C[N+](=O)[O-]	COCC([OH2+])C[N+](=O)[O-]	820.6
cyclopropyl	O=[N+]([O-])CC(O)CC1CC1	O=[N+]([O-])CC([OH2+])CC1CC1	821.8
methylsulfonyl	CS(=O)(=O)CC(O)C[N+](=O)[O-]	CS(=O)(=O)CC([OH2+])C[N+](=O)[O-]	822.5
phenyl	O=[N+]([O-])CC(O)Cc1ccccc1	O=[N+]([O-])CC([OH2+])Cc1ccccc1	822.8
carboxy	O=C(O)CC(O)C[N+](=O)[O-]	O=C(O)CC([OH2+])C[N+](=O)[O-]	830.5
benzyl	O=[N+]([O-])CC(O)CCc1ccccc1	O=[N+]([O-])CC([OH2+])CCc1ccccc1	840.9
hydroxymethyl	O=[N+]([O-])CC(O)CCO	O=[N+]([O-])CC([OH2+])CCO	850.7